Reaction enthalpies from bond strengths (calculated, isolated molecules, 298.15 K, bond dissociation enthalpies in kJ/mol, ±1.9 kJ/mol):

CCN=CCF + ClCl -> FCC=NCCl + CCl
Broken: C-C in CCN=CCF 328, Cl-Cl in ClCl 242
Formed: C-Cl in FCC=NCCl 296, C-Cl in CCl 350
ΔH = 570 - 646 = -76 kJ/mol